# Isomers, computed (isolated molecules, 298.15 K)

## C6H10BNO4 (±0.9 kJ/mol)

isomer: relative enthalpy (kJ/mol)
O=[N+]([O-])[C@H]1CCC=C[C@@H]1B(O)O: 0
O=[N+]([O-])[C@H]1CCC=C[C@H]1B(O)O: 0

## C12H14S (±1 kJ/mol)

c1ccc2c(c1)C[C@H]1CCC[C@@H]1S2: 5
c1ccc2c(c1)C[C@H]1CCC[C@H]1S2: 0

## C8H14N2OSi (±2 kJ/mol)

C[Si](C)(C)CC(=O)c1cnc[nH]1: 85
C[Si](C)(C)/C=C/c1conc1N: 286
C[Si](C)(C)OCc1ncccn1: 48
C[Si](C)(C)n1ccc(C(N)=O)c1: 0
C[Si](C)(CC(N)=O)n1cccc1: 8

## C2H4N4O (±1.4 kJ/mol)

ONc1nnc[nH]1: 0
ONc1cnn[nH]1: 64

## C8H12O3 (±0.9 kJ/mol)

CC(=O)O/C=C/OCC1CC1: 0
CC(=O)O/C=C\OCC1CC1: 3

## C13H17N3O4 (±1.3 kJ/mol)

O=C(OCc1cnccn1)O[C@H]1CC[C@H]2CNCO[C@H]21: 4
O=C(OCc1cnccn1)O[C@H]1CC[C@@H]2CNCO[C@@H]21: 9
O=C(OCc1cnccn1)O[C@H]1CC[C@H]2CNCO[C@@H]21: 1
O=C(OCc1cnccn1)O[C@H]1CC[C@@H]2CNCO[C@H]21: 0

## C12H14O3 (±3 kJ/mol)

Cc1ccc(C[C@H](C=O)CC(=O)O)cc1: 28
CC(=O)[C@H](Cc1ccc(C)cc1)C(=O)O: 7
CC(=O)CC[C@H](C(=O)O)c1ccccc1: 10
COc1ccc([C@H](C=O)C[C@H]2CO2)cc1: 266
CC(=O)C[C@H](C(=O)O)c1ccc(C)cc1: 0
CC(=O)COC(=O)Cc1ccc(C)cc1: 49
Cc1ccc(C[C@H](C(=O)O)[C@H]2CO2)cc1: 128
COC(=O)C[C@H](C=O)c1ccc(C)cc1: 71

## C8H12O (±0.8 kJ/mol)

C#C[C@H]1CCCC[C@@H]1O: 0
C#C[C@H]1CCCC[C@H]1O: 2